Calculated isomers (gas phase, 298.15 K, from a machine-learned potential, ±1.1 kJ/mol)

**C11H17N3O2S2**

isomer: ΔH relative to the lowest isomer listed (kJ/mol)
O=S(=O)(Nc1cnsn1)[C@@H]1CC[C@@H]2CCCC[C@@H]21: 9.2
O=S(=O)(Nc1cnsn1)[C@@H]1CC[C@@H]2CCCC[C@H]21: 0.0
O=S(=O)(Nc1cnsn1)[C@@H]1CC[C@H]2CCCC[C@H]21: 3.7
O=S(=O)(Nc1cnsn1)[C@@H]1CC[C@H]2CCCC[C@@H]21: 6.2

**C13H16O**

C=C(C)[C@@H]1C=CCC[C@@H]1c1ccco1: 2.0
C=C(C)[C@@H]1C=CCC[C@H]1c1ccco1: 0.0